Isomers of C8H10N2O (computed, gas phase, 298.15 K, from a machine-learned potential, ±0.2 kcal/mol)

isomer,enthalpy above the lowest of these (kcal/mol)
Nc1ccc([C@H]2O[C@H]2N)cc1,0.0
Nc1ccc([C@H]2O[C@@H]2N)cc1,0.0